**Calculated proton affinities (isolated molecules, 298.15 K, from a machine-learned potential, ±0.5 kcal/mol)**

**C=CNC(C=C)B(O)O**

{"ion_formed": "C=C[NH2+]C(C=C)B(O)O", "atom": "N", "proton_affinity_kcal_per_mol": 219.3}
{"ion_formed": "C=CNC(C=C)B(O)[OH2+]", "atom": "O", "proton_affinity_kcal_per_mol": 182.1}

**CC(CC=O)CCN**

{"ion_formed": "CC(CC=O)CC[NH3+]", "atom": "N", "proton_affinity_kcal_per_mol": 231.8}

**CC(=O)c1cccc(C(=O)CCl)c1**

{"ion_formed": "CC(=O)c1cccc(C(=[OH+])CCl)c1", "atom": "O", "proton_affinity_kcal_per_mol": 202.9}
{"ion_formed": "CC(=[OH+])c1cccc(C(=O)CCl)c1", "atom": "O", "proton_affinity_kcal_per_mol": 202.0}